Conformers, computed (isolated molecules, atoms numbered as in the SMILES, hydrogens last, from a machine-learned potential, ±0.1 kcal/mol):

N#C[C@@]1(C(F)(F)F)CC[C@@](NCO)(NS(=O)(=O)c2cnn[nH]2)CC1

| conformer | shape | relative energy (kcal/mol) |
| --- | --- | --- |
| 1 | C2-C3-C4-F5 62°; C9-C10-N11-C12 -164°; C10-N11-C12-O13 -174°; N11-C12-O13-H32 67°; C9-C10-N14-S15 -63°; C2 on C3 equatorial; C4 on C3 axial; N11 on C10 equatorial; N14 on C10 axial | 0.00 |
| 2 | C2-C3-C4-F5 -176°; C9-C10-N11-C12 57°; C10-N11-C12-O13 50°; N11-C12-O13-H32 73°; C9-C10-N14-S15 179°; hydrogen bond N11-H···O16 2.30 Å | 0.45 |
| 3 | C2-C3-C4-F5 65°; C9-C10-N11-C12 -169°; C10-N11-C12-O13 -60°; N11-C12-O13-H32 172°; C9-C10-N14-S15 -53°; hydrogen bond N11-H···O16 2.17 Å; hydrogen bond N14-H···O13 2.26 Å; hydrogen bond N22-H···O13 2.03 Å | 1.53 |
| 4 | C2-C3-C4-F5 -60°; C9-C10-N11-C12 -31°; C10-N11-C12-O13 73°; N11-C12-O13-H32 84°; C9-C10-N14-S15 -49°; C2 on C3 equatorial; C4 on C3 axial; N11 on C10 equatorial; N14 on C10 axial | 2.06 |
| 5 | C2-C3-C4-F5 180°; C9-C10-N11-C12 -161°; C10-N11-C12-O13 -164°; N11-C12-O13-H32 90°; C9-C10-N14-S15 -178°; C2 on C3 axial; C4 on C3 equatorial; N11 on C10 axial; N14 on C10 equatorial | 2.97 |

CC(=O)CCNC(=O)[C@H](N)[S@](C)=O

| conformer | shape | relative energy (kcal/mol) |
| --- | --- | --- |
| 1 | C1-C2-C4-C5 -172°; C2-C4-C5-N6 66°; C4-C5-N6-C7 70°; C5-N6-C7-O8 0°; N6-C7-C9-N10 166°; hydrogen bond N6-H···O13 1.93 Å; hydrogen bond N10-H···O8 2.10 Å | 0.00 |
| 2 | C1-C2-C4-C5 -165°; C2-C4-C5-N6 61°; C4-C5-N6-C7 92°; C5-N6-C7-O8 15°; N6-C7-C9-N10 -152° | 0.09 |
| 3 | C1-C2-C4-C5 -171°; C2-C4-C5-N6 -177°; C4-C5-N6-C7 -76°; C5-N6-C7-O8 6°; N6-C7-C9-N10 173°; hydrogen bond N6-H···O13 1.93 Å; hydrogen bond N10-H···O8 2.10 Å | 0.38 |
| 4 | C1-C2-C4-C5 177°; C2-C4-C5-N6 -63°; C4-C5-N6-C7 -82°; C5-N6-C7-O8 -4°; N6-C7-C9-N10 -20° | 0.75 |
| 5 | C1-C2-C4-C5 -64°; C2-C4-C5-N6 178°; C4-C5-N6-C7 79°; C5-N6-C7-O8 6°; N6-C7-C9-N10 174°; hydrogen bond N6-H···O13 1.92 Å; hydrogen bond N10-H···O8 2.10 Å | 2.55 |

CC(=O)CCNC(=O)[C@H](N)[S@@](C)=O

| conformer | shape | relative energy (kcal/mol) |
| --- | --- | --- |
| 1 | C1-C2-C4-C5 -166°; C2-C4-C5-N6 62°; C4-C5-N6-C7 90°; C5-N6-C7-O8 17°; N6-C7-C9-N10 -160°; hydrogen bond N10-H···O8 2.23 Å | 0.00 |
| 2 | C1-C2-C4-C5 87°; C2-C4-C5-N6 53°; C4-C5-N6-C7 -92°; C5-N6-C7-O8 -14°; N6-C7-C9-N10 -36° | 1.20 |
| 3 | C1-C2-C4-C5 169°; C2-C4-C5-N6 -66°; C4-C5-N6-C7 -78°; C5-N6-C7-O8 2°; N6-C7-C9-N10 173°; hydrogen bond N6-H···O13 2.04 Å; hydrogen bond N10-H···O8 2.08 Å | 1.35 |
| 4 | C1-C2-C4-C5 74°; C2-C4-C5-N6 63°; C4-C5-N6-C7 -93°; C5-N6-C7-O8 -1°; N6-C7-C9-N10 78°; hydrogen bond N6-H···O13 1.89 Å | 3.07 |
| 5 | C1-C2-C4-C5 174°; C2-C4-C5-N6 178°; C4-C5-N6-C7 72°; C5-N6-C7-O8 2°; N6-C7-C9-N10 -16° | 3.31 |